# Computed electron affinities of radicals (gas phase, 298.15 K, ±1.7 kJ/mol)

radical: anion, electron affinity (kJ/mol)
[C]#CCCBr: [C-]#CCCBr, 314